Calculated conformers (isolated molecules, atoms numbered as in the SMILES, hydrogens last, from a machine-learned potential, ±0.004 eV):

CC[C@@H](Cl)CCc1ccc(OC)cc1

conformer: shape | energy above the lowest (eV)
- 1: C1-C2-C3-Cl4 62°; C2-C3-C5-C6 175°; C3-C5-C6-C7 -60°; C5-C6-C7-C8 -77°; C9-C10-O11-C12 -179° | 0.000
- 2: C1-C2-C3-Cl4 -68°; C2-C3-C5-C6 172°; C3-C5-C6-C7 -60°; C5-C6-C7-C8 -76°; C9-C10-O11-C12 -178° | 0.029
- 3: C1-C2-C3-Cl4 63°; C2-C3-C5-C6 176°; C3-C5-C6-C7 -176°; C5-C6-C7-C8 89°; C9-C10-O11-C12 180° | 0.049
- 4: C1-C2-C3-Cl4 61°; C2-C3-C5-C6 64°; C3-C5-C6-C7 57°; C5-C6-C7-C8 66°; C9-C10-O11-C12 179° | 0.058
- 5: C1-C2-C3-Cl4 61°; C2-C3-C5-C6 64°; C3-C5-C6-C7 57°; C5-C6-C7-C8 -112°; C9-C10-O11-C12 -180° | 0.061

C#Cc1ccc(C(=C)C)o1

conformer: shape; energy above the lowest (eV)
- 1: C5-C6-C7-C8 180°; 0.000
- 2: C5-C6-C7-C8 -1°; 0.062

C[C@@H]1CO[C@](N)(COc2cccnc2)C1

conformer: shape | energy above the lowest (eV)
- 1: O4-C5-N6-H22 68°; O4-C5-C7-O8 -59°; C5-C7-O8-C9 180°; C7-O8-C9-C10 0° | 0.000
- 2: O4-C5-N6-H22 -48°; O4-C5-C7-O8 -58°; C5-C7-O8-C9 178°; C7-O8-C9-C10 -178° | 0.007
- 3: O4-C5-N6-H22 68°; O4-C5-C7-O8 -61°; C5-C7-O8-C9 100°; C7-O8-C9-C10 164° | 0.027
- 4: O4-C5-N6-H22 -51°; O4-C5-C7-O8 179°; C5-C7-O8-C9 179°; C7-O8-C9-C10 3° | 0.036
- 5: O4-C5-N6-H22 -169°; O4-C5-C7-O8 178°; C5-C7-O8-C9 -177°; C7-O8-C9-C10 178° | 0.042